Tautomers, computed (gas phase, 298.15 K, ±0.6 kcal/mol)

| tautomer A | tautomer B | ΔH (A to B) (kcal/mol) | ΔG (A to B) (kcal/mol) |
| --- | --- | --- | --- |
| C=C(O)c1nccc(-c2cccs2)n1 | CC(=O)c1nccc(-c2cccs2)n1 | -3.5 | -4.4 |